Reaction enthalpies from bond strengths (calculated, gas phase, 298.15 K, bond dissociation enthalpies in kcal/mol, ±0.5 kcal/mol)

C=C(C1CO1)C(F)(F)F + F -> C=C(F)C1CO1 + FC(F)F; broken C-C in C=C(C1CO1)C(F)(F)F 107.0, F-H in F 136.3; formed C-F in C=C(F)C1CO1 123.4, C-H in FC(F)F 106.6; ΔH 243.3 - 230.0 = 13.3 kcal/mol

CC#CC=CC1CC1 + Cl -> ClC1CC1 + C=CC#CC; broken C-C in CC#CC=CC1CC1 114.0, Cl-H in Cl 103.0; formed C-Cl in ClC1CC1 91.7, C-H in C=CC#CC 112.9; ΔH 217.0 - 204.6 = 12.4 kcal/mol

C=C(C)CSCN + F -> CF + C=CCSCN; broken C-C in C=C(C)CSCN 100.6, F-H in F 136.3; formed C-F in CF 110.3, C-H in C=CCSCN 109.4; ΔH 236.9 - 219.7 = 17.2 kcal/mol